Molecules in contact, computed (gas phase, best geometry found, against the relaxed molecules far apart, ±0.004 eV)

{"pair": "tetramethylammonium (C[N+](C)(C)C) with hydrogen bromide (Br)", "energy_gained_on_contact_ev": 0.176, "closest_contact": "H···Br 3.07 Å"}

19
C[N+](C)(C)C and Br, energy gained on contact 0.176 eV
C 0.821 -0.456 0.984
N -0.099 0.429 0.212
C -1.335 -0.329 -0.141
C -0.459 1.617 1.037
C 0.580 0.876 -1.038
H 1.717 0.106 1.230
H 1.070 -1.315 0.368
H 0.316 -0.773 1.892
H -1.818 -0.651 0.776
H -1.053 -1.187 -0.743
H -1.995 0.327 -0.702
H 0.451 2.155 1.288
H -1.124 2.253 0.460
H -0.955 1.276 1.940
H -0.099 1.516 -1.593
H 1.478 1.424 -0.769
H 0.835 -0.002 -1.623
Br 0.950 -3.044 -2.167
H 0.718 -4.220 -1.412